Calculated interaction energies (isolated molecules, molecules kept rigid in the shapes that they have in contact, zero with the same shapes far apart, ±0.4 kJ/mol)

C#CC(=O)OC and CC(N)=O, C···C:

distance (Å): energy (kJ/mol)
- 2.80: -19
- 3.00: -28
- 3.20: -30
- 3.40: -29
- 3.60: -26
- 3.90: -21
- 4.20: -17
- 4.70: -11
- 5.20: -8
- 6.20: -4
- 7.20: -2
- 9.20: -1

NC(=O)[C@@H]1CS1 and O, O···H:

- 1.48: -16
- 1.68: -38
- 1.88: -43
- 2.08: -41
- 2.28: -35
- 2.58: -26
- 2.88: -19
- 3.38: -11
- 3.88: -7
- 4.88: -3
- 5.88: -1
- 7.88: -1